Reaction thermochemistry, calculated (isolated molecules, 298.15 K, ±0.04 eV):

reaction: type | heat of reaction (eV) | Gibbs energy of reaction (eV) | log10 K
- c1coc(C2CCN2)c1 + chlorine (ClCl) ⇌ ClC1(c2ccco2)CCN1 + hydrogen chloride (Cl): chlorination of a saturated carbon | -1.463 | -1.428 | 24.1
- c1coc(C2CCN2)c1 + nitric acid (O[N+](=O)[O-]) ⇌ O=[N+]([O-])c1ccoc1C1CCN1 + water (O): nitration of the aromatic ring with nitric acid | -1.219 | -1.143 | 19.3
- c1coc(C2CCN2)c1 + chlorine (ClCl) ⇌ ClC1CNC1c1ccco1 + hydrogen chloride (Cl): chlorination of a saturated carbon | -1.315 | -1.295 | 21.9
- c1coc(C2CCN2)c1 + chlorine (ClCl) ⇌ Clc1ccoc1C1CCN1 + hydrogen chloride (Cl): chlorination of the aromatic ring | -1.098 | -1.071 | 18.1
- c1coc(C2CCN2)c1 + nitric acid (O[N+](=O)[O-]) ⇌ O=[N+]([O-])c1coc(C2CCN2)c1 + water (O): nitration of the aromatic ring with nitric acid | -1.213 | -1.156 | 19.5
- c1coc(C2CCN2)c1 + chlorine (ClCl) ⇌ Clc1coc(C2CCN2)c1 + hydrogen chloride (Cl): chlorination of the aromatic ring | -1.146 | -1.129 | 19.1
- COCCOCc1ccc([N+](=O)[O-])cc1 + chlorine (ClCl) ⇌ COCCOC(Cl)c1ccc([N+](=O)[O-])cc1 + hydrogen chloride (Cl): chlorination of a saturated carbon | -1.425 | -1.399 | 23.6
- COCCOCc1ccc([N+](=O)[O-])cc1 + chlorine (ClCl) ⇌ COCCOCc1ccc([N+](=O)[O-])cc1Cl + hydrogen chloride (Cl): chlorination of the aromatic ring | -1.226 | -1.193 | 20.2
- COCCOCc1ccc([N+](=O)[O-])cc1 + chlorine (ClCl) ⇌ COCCOCc1ccc([N+](=O)[O-])c(Cl)c1 + hydrogen chloride (Cl): chlorination of the aromatic ring | -0.976 | -0.943 | 15.9
- COCCOCc1ccc([N+](=O)[O-])cc1 + methane (C) ⇌ CCOC + COCc1ccc([N+](=O)[O-])cc1: exchange of groups with methane | 0.213 | 0.078 | -1.3
- COCCOCc1ccc([N+](=O)[O-])cc1 + nitric acid (O[N+](=O)[O-]) ⇌ COCCOCc1ccc([N+](=O)[O-])cc1[N+](=O)[O-] + water (O): nitration of the aromatic ring with nitric acid | -1.146 | -1.035 | 17.5
- COCCOCc1ccc([N+](=O)[O-])cc1 + chlorine (ClCl) ⇌ COC(Cl)COCc1ccc([N+](=O)[O-])cc1 + hydrogen chloride (Cl): chlorination of a saturated carbon | -1.481 | -1.423 | 24.1
- COCCOCc1ccc([N+](=O)[O-])cc1 + methane (C) ⇌ COCCOC + Cc1ccc([N+](=O)[O-])cc1: exchange of groups with methane | 0.215 | 0.060 | -1.0
- COCCOCc1ccc([N+](=O)[O-])cc1 + nitric acid (O[N+](=O)[O-]) ⇌ COCCOCc1ccc([N+](=O)[O-])c([N+](=O)[O-])c1 + water (O): nitration of the aromatic ring with nitric acid | -0.878 | -0.794 | 13.4